Bonds broken and formed (calculated, gas phase, 298.15 K, bond dissociation enthalpies in kJ/mol, ±2 kJ/mol)

BrCOc1cnncn1 + Cl -> Clc1nncc(OCBr)n1 + [H][H]; broken C-H in BrCOc1cnncn1 462, Cl-H in Cl 431; formed C-Cl in Clc1nncc(OCBr)n1 391, H-H in [H][H] 435; ΔH 893 - 826 = 67 kJ/mol